## Bond lengths and angles (calculated, gas phase, atoms numbered as in the SMILES, hydrogens last)

### CSc1nnsc1[C@@H](SCC(F)F)C(C)=O

bond     length (Å)
C1-S2    1.802
S2-C3    1.753
C3:N4    1.365
N4:N5    1.294
N5:S6    1.664
S6:C7    1.695
C7-C8    1.486
C8-S9    1.837
S9-C10   1.803
C10-C11  1.507
C11-F12  1.357
C11-F13  1.362
C8-C14   1.529
C14-C15  1.500
C14=O16  1.209
C7:C3    1.380

angle      value (degrees)
C1-S2-C3   100.2
S2-C3-N4   121.1
S2-C3-C7   124.5
N4-C3-C7   114.4
C3-N4-N5   113.1
N4-N5-S6   112.3
N5-S6-C7   93.4
S6-C7-C8   126.6
S6-C7-C3   106.8
C8-C7-C3   126.5
C7-C8-S9   112.7
C7-C8-C14  113.7
S9-C8-C14  103.4
C8-S9-C10  100.8

### CSc1noc(C(=O)C(C)C)c1Cl

bond      length (Å)
C1-S2     1.802
S2-C3     1.733
C3:N4     1.312
N4:O5     1.396
O5:C6     1.349
C6-C7     1.484
C7=O8     1.212
C7-C9     1.512
C9-C10    1.519
C9-C11    1.533
C6:C12    1.360
C12-Cl13  1.693
C12:C3    1.426

angle      value (degrees)
C1-S2-C3   99.0
S2-C3-N4   123.8
S2-C3-C12  125.1
N4-C3-C12  111.1
C3-N4-O5   105.9
N4-O5-C6   109.3
O5-C6-C7   118.5
O5-C6-C12  109.2
C7-C6-C12  132.3
C6-C7-O8   118.9
C6-C7-C9   117.4
O8-C7-C9   123.7
C7-C9-C10  110.6
C7-C9-C11  108.5

### CSc1noc(C)n1

bond   length (Å)
C1-S2  1.801
S2-C3  1.732
C3:N4  1.307
N4:O5  1.411
O5:C6  1.335
C6-C7  1.480
C6:N8  1.295
N8:C3  1.379

angle     value (degrees)
C1-S2-C3  99.1
S2-C3-N4  124.4
S2-C3-N8  120.5
N4-C3-N8  115.2
C3-N4-O5  102.6
N4-O5-C6  106.4
O5-C6-C7  117.9
O5-C6-N8  114.0
C7-C6-N8  128.1
C6-N8-C3  101.8

### CSc1noc(N(C)c2c(F)cc3nnc(F)nc3c2N)c1CO

bond     length (Å)
C1-S2    1.801
S2-C3    1.737
C3:N4    1.309
N4:O5    1.417
O5:C6    1.342
C6-N7    1.375
N7-C8    1.465
N7-C9    1.405
C9:C10   1.424
C10-F11  1.337
C10:C12  1.359
C12:C13  1.414
C13:N14  1.358
N14:N15  1.302
N15:C16  1.349
C16-F17  1.315
C16:N18  1.297
N18:C19  1.352
C19:C20  1.422
C20-N21  1.379
C6:C22   1.366
C22-C23  1.491
C23-O24  1.420
C22:C3   1.430
C20:C9   1.385
C19:C13  1.408

angle      value (degrees)
C1-S2-C3   99.4
S2-C3-N4   122.3
S2-C3-C22  124.2
N4-C3-C22  113.4
C3-N4-O5   104.6
N4-O5-C6   108.6
O5-C6-N7   114.4
O5-C6-C22  111.3
N7-C6-C22  134.3
C6-N7-C8   118.2
C6-N7-C9   119.6
C8-N7-C9   119.9
N7-C9-C10  120.8
N7-C9-C20  120.2

### CSc1noc(N[C@@H](c2ccco2)C(F)F)n1

bond     length (Å)
C1-S2    1.801
S2-C3    1.732
C3:N4    1.306
N4:O5    1.430
O5:C6    1.330
C6-N7    1.352
N7-C8    1.443
C8-C9    1.493
C9:C10   1.354
C10:C11  1.434
C11:C12  1.352
C12:O13  1.364
C8-C14   1.524
C14-F15  1.361
C14-F16  1.352
C6:N17   1.300
N17:C3   1.375
O13:C9   1.361

angle      value (degrees)
C1-S2-C3   99.1
S2-C3-N4   123.7
S2-C3-N17  120.1
N4-C3-N17  116.2
C3-N4-O5   102.2
N4-O5-C6   105.5
O5-C6-N7   117.0
O5-C6-N17  115.3
N7-C6-N17  127.7
C6-N7-C8   119.8
N7-C8-C9   110.2
N7-C8-C14  110.5
C9-C8-C14  110.8
C8-C9-C10  133.3

### CSc1nsc(C(=O)C(=O)c2cncnc2)n1

bond     length (Å)
C1-S2    1.799
S2-C3    1.738
C3:N4    1.320
N4:S5    1.645
S5:C6    1.709
C6-C7    1.480
C7=O8    1.210
C7-C9    1.530
C9=O10   1.210
C9-C11   1.478
C11:C12  1.395
C12:N13  1.328
N13:C14  1.337
C14:N15  1.332
N15:C16  1.333
C6:N17   1.308
N17:C3   1.369
C16:C11  1.391

angle      value (degrees)
C1-S2-C3   99.4
S2-C3-N4   123.5
S2-C3-N17  117.4
N4-C3-N17  119.2
C3-N4-S5   108.1
N4-S5-C6   92.0
S5-C6-C7   123.4
S5-C6-N17  113.0
C7-C6-N17  123.5
C6-C7-O8   122.2
C6-C7-C9   117.0
O8-C7-C9   120.7
C7-C9-O10  117.5
C7-C9-C11  118.7